Computed conformers (gas phase, atoms numbered as in the SMILES, hydrogens last, ±0.1 kcal/mol)

C=C(/C=N\[C@@]12CCCN[C@H]1OCSC2)c1cccnn1

conformer: shape, ΔE (kcal/mol)
1: C1-C2-C3-N4 113°; C3-N4-C5-C6 91°; C1-C2-C15-C16 143°; N4 on C5 axial; C14 on C5 equatorial; O11 on C10 equatorial; N4 on C5 axial; C6 on C5 equatorial; N9 on C10 equatorial, 0.00
2: C1-C2-C3-N4 84°; C3-N4-C5-C6 57°; C1-C2-C15-C16 -12°; N4 on C5 axial; C14 on C5 equatorial; O11 on C10 equatorial; N4 on C5 axial; C6 on C5 equatorial; N9 on C10 equatorial, 4.10
3: C1-C2-C3-N4 -79°; C3-N4-C5-C6 85°; C1-C2-C15-C16 -175°, 5.68
4: C1-C2-C3-N4 -81°; C3-N4-C5-C6 83°; C1-C2-C15-C16 18°, 6.34
5: C1-C2-C3-N4 86°; C3-N4-C5-C6 65°; C1-C2-C15-C16 170°, 7.05

C=C(/C=N/[C@@H]1CCCc2[nH]cnc21)n1ncc2nc(CO)ncc21

1: C1-C2-C3-N4 -167°; C3-N4-C5-C6 -134°; C1-C2-N14-N15 35°; N18-C19-C20-O21 -1°; C19-C20-O21-H40 1°; hydrogen bond O21-H···N18 2.02 Å, 0.00
2: C1-C2-C3-N4 24°; C3-N4-C5-C6 104°; C1-C2-N14-N15 26°; N18-C19-C20-O21 1°; C19-C20-O21-H40 -2°; hydrogen bond O21-H···N18 2.02 Å, 2.94
3: C1-C2-C3-N4 25°; C3-N4-C5-C6 105°; C1-C2-N14-N15 25°; N18-C19-C20-O21 2°; C19-C20-O21-H40 -3°; hydrogen bond O21-H···N18 2.02 Å, 2.95
4: C1-C2-C3-N4 161°; C3-N4-C5-C6 81°; C1-C2-N14-N15 -33°; N18-C19-C20-O21 -2°; C19-C20-O21-H40 2°; hydrogen bond O21-H···N18 2.02 Å, 3.35
5: C1-C2-C3-N4 17°; C3-N4-C5-C6 -142°; C1-C2-N14-N15 -144°; N18-C19-C20-O21 3°; C19-C20-O21-H40 -4°; hydrogen bond O21-H···N18 2.02 Å, 3.48

C=C(/C=N\[C@@H]1CCCc2[nH]cnc21)n1ncc2nc(CO)ncc21

1: C1-C2-C3-N4 66°; C3-N4-C5-C6 -155°; C1-C2-N14-N15 13°; N18-C19-C20-O21 -2°; C19-C20-O21-H40 2°; hydrogen bond O21-H···N18 2.02 Å, 0.00
2: C1-C2-C3-N4 60°; C3-N4-C5-C6 -157°; C1-C2-N14-N15 12°; N18-C19-C20-O21 -2°; C19-C20-O21-H40 3°; hydrogen bond O21-H···N18 2.02 Å, 0.95
3: C1-C2-C3-N4 67°; C3-N4-C5-C6 -160°; C1-C2-N14-N15 147°; N18-C19-C20-O21 3°; C19-C20-O21-H40 -4°; hydrogen bond O21-H···N18 2.02 Å, 1.44
4: C1-C2-C3-N4 66°; C3-N4-C5-C6 -162°; C1-C2-N14-N15 144°; N18-C19-C20-O21 163°; C19-C20-O21-H40 20°; hydrogen bond O21-H···N22 2.04 Å, 2.08

C=C(/C=N/O)[C@@]1(/C=C(\[C@@H]2CCCCN2)S(N)(=O)=O)CCCSC1

1: C1-C2-C3-N4 30°; C3-N4-O5-H27 179°; C1-C2-C6-C7 -147°; C2-C6-C7-C8 48°; C7-C8-C9-C10 23°; C2 on C6 equatorial; C7 on C6 axial; C8 on C9 equatorial; hydrogen bond N16-H···N14 2.24 Å, 0.00
2: C1-C2-C3-N4 -27°; C3-N4-O5-H27 178°; C1-C2-C6-C7 -128°; C2-C6-C7-C8 51°; C7-C8-C9-C10 -95°; hydrogen bond N14-H···O18 2.28 Å; hydrogen bond N16-H···N14 2.21 Å, 3.28
3: C1-C2-C3-N4 -40°; C3-N4-O5-H27 179°; C1-C2-C6-C7 9°; C2-C6-C7-C8 75°; C7-C8-C9-C10 81°; C2 on C6 equatorial; C7 on C6 axial; C8 on C9 equatorial, 3.34
4: C1-C2-C3-N4 55°; C3-N4-O5-H27 179°; C1-C2-C6-C7 -108°; C2-C6-C7-C8 -175°; C7-C8-C9-C10 -133°; hydrogen bond N14-H···O18 2.22 Å, 5.91
5: C1-C2-C3-N4 -39°; C3-N4-O5-H27 178°; C1-C2-C6-C7 31°; C2-C6-C7-C8 50°; C7-C8-C9-C10 34°; hydrogen bond N14-H···O18 2.28 Å, 6.83